# Proton affinity by substituent (calculated, isolated molecules, 298.15 K, machine-learned potential, ±1.8 kJ/mol)

substituent	molecule	product	proton affinity (kJ/mol)
methylthio	CSCNCF	CSC[NH2+]CF	867.8
acetyl	CC(=O)CNCF	CC(=O)C[NH2+]CF	882.2
cyclopropyl	FCNCC1CC1	FC[NH2+]CC1CC1	888.8
phenyl	FCNCc1ccccc1	FC[NH2+]Cc1ccccc1	893.1
aminomethyl	NCCNCF	NCC[NH2+]CF	913.2